Conformers, calculated (gas phase, atoms numbered as in the SMILES, hydrogens last, machine-learned potential, ±0.004 eV):

**c1cncc(SC[C@@H]2C[C@H]3CN[C@@]4(CN5CCCC5)NCC[C@]324)c1**

{"conformer": "1", "shape": "C4-C5-S6-C7 -130°; C5-S6-C7-C8 62°; S6-C7-C8-C9 180°; N12-C13-C14-N15 -61°; C13-C14-N15-C16 81°", "relative_energy_ev": 0.000}
{"conformer": "2", "shape": "C4-C5-S6-C7 110°; C5-S6-C7-C8 -65°; S6-C7-C8-C9 -70°; N12-C13-C14-N15 71°; C13-C14-N15-C16 166°", "relative_energy_ev": 0.062}
{"conformer": "3", "shape": "C4-C5-S6-C7 -4°; C5-S6-C7-C8 -169°; S6-C7-C8-C9 -69°; N12-C13-C14-N15 -167°; C13-C14-N15-C16 174°", "relative_energy_ev": 0.064}
{"conformer": "4", "shape": "C4-C5-S6-C7 -152°; C5-S6-C7-C8 63°; S6-C7-C8-C9 -177°; N12-C13-C14-N15 81°; C13-C14-N15-C16 171°", "relative_energy_ev": 0.086}
{"conformer": "5", "shape": "C4-C5-S6-C7 -52°; C5-S6-C7-C8 -59°; S6-C7-C8-C9 -68°; N12-C13-C14-N15 79°; C13-C14-N15-C16 172°", "relative_energy_ev": 0.089}

**CCn1c(F)ccc1NP(C)C**

{"conformer": "1", "shape": "C1-C2-N3-C4 80°; C7-C8-N9-P10 73°; C8-N9-P10-C11 52°", "relative_energy_ev": 0.000}
{"conformer": "2", "shape": "C1-C2-N3-C4 -67°; C7-C8-N9-P10 72°; C8-N9-P10-C11 54°", "relative_energy_ev": 0.020}
{"conformer": "3", "shape": "C1-C2-N3-C4 79°; C7-C8-N9-P10 -85°; C8-N9-P10-C11 -174°", "relative_energy_ev": 0.039}
{"conformer": "4", "shape": "C1-C2-N3-C4 -90°; C7-C8-N9-P10 -92°; C8-N9-P10-C11 83°", "relative_energy_ev": 0.054}

**C#CC/C(Cc1ccc(C(F)(F)F)cc1)=N/O**

{"conformer": "1", "shape": "C2-C3-C4-C5 56°; C3-C4-C5-C6 74°; C4-C5-C6-C7 76°; C8-C9-C10-F11 66°; C4-N16-O17-H27 -177°", "relative_energy_ev": 0.000}
{"conformer": "2", "shape": "C2-C3-C4-C5 -56°; C3-C4-C5-C6 -73°; C4-C5-C6-C7 102°; C8-C9-C10-F11 -40°; C4-N16-O17-H27 178°", "relative_energy_ev": 0.001}
{"conformer": "3", "shape": "C2-C3-C4-C5 57°; C3-C4-C5-C6 75°; C4-C5-C6-C7 69°; C8-C9-C10-F11 32°; C4-N16-O17-H27 -177°", "relative_energy_ev": 0.001}
{"conformer": "4", "shape": "C2-C3-C4-C5 -57°; C3-C4-C5-C6 -71°; C4-C5-C6-C7 112°; C8-C9-C10-F11 -136°; C4-N16-O17-H27 177°", "relative_energy_ev": 0.001}
{"conformer": "5", "shape": "C2-C3-C4-C5 53°; C3-C4-C5-C6 71°; C4-C5-C6-C7 80°; C8-C9-C10-F11 129°; C4-N16-O17-H27 -177°", "relative_energy_ev": 0.003}